Computed bonds broken and formed (isolated molecules, 298.15 K, bond dissociation enthalpies in kcal/mol, ±0.5 kcal/mol)

CC(CCC=O)C(N)=O + O -> NO + CC(C=O)CCC=O: ΔH 65.0 kcal/mol
  broken: N-C in CC(CCC=O)C(N)=O 99.5, O-H in O 118.6
  formed: N-O in NO 63.6, C-H in CC(C=O)CCC=O 89.5

CC(C=O)CC=O + CCl -> C + O=CCC(C=O)CCl: ΔH -4.0 kcal/mol
  broken: H-C in CC(C=O)CC=O 101.5, C-Cl in CCl 83.6
  formed: H-C in C 104.7, C-Cl in O=CCC(C=O)CCl 84.4

CP(C)C1=CC1 + ClCl -> Cl + CP(CCl)C1=CC1: ΔH -26.9 kcal/mol
  broken: H-C in CP(C)C1=CC1 98.1, Cl-Cl in ClCl 57.8
  formed: H-Cl in Cl 103.0, C-Cl in CP(CCl)C1=CC1 79.8